**Effects of one substituent, computed (gas phase, 298.15 K, machine-learned potential, ±0.02 eV)**

Bond dissociation enthalpy

| substituent | molecule | product | bond dissociation enthalpy (eV) |
| --- | --- | --- | --- |
| H | NCCC=O | [NH]CCC=O + [H] | 4.372 |
| allyl | C=CCC(N)CC=O | C=CCC([NH])CC=O + [H] | 4.391 |
| phenyl | NC(CC=O)c1ccccc1 | [NH]C(CC=O)c1ccccc1 + [H] | 4.421 |
| cyanomethyl | N#CCC(N)CC=O | N#CCC([NH])CC=O + [H] | 4.437 |
| hydroxy | NC(O)CC=O | [NH]C(O)CC=O + [H] | 4.446 |
| carboxymethyl | NC(CC=O)CC(=O)O | [NH]C(CC=O)CC(=O)O + [H] | 4.447 |
| 4-fluorophenyl | NC(CC=O)c1ccc(F)cc1 | [NH]C(CC=O)c1ccc(F)cc1 + [H] | 4.464 |
| methylsulfonyl | CS(=O)(=O)C(N)CC=O | CS(=O)(=O)C([NH])CC=O + [H] | 4.485 |

| substituent | molecule | product | bond dissociation enthalpy (eV) |
| --- | --- | --- | --- |
| cyclopropyl | c1ccc(C2CC2)nc1 | [c]1ccc(C2CC2)nc1 + [H] | 4.856 |
| acetyl | CC(=O)c1ccccn1 | CC(=O)c1cc[c]cn1 + [H] | 4.924 |
| difluoromethyl | FC(F)c1ccccn1 | FC(F)c1cc[c]cn1 + [H] | 4.930 |
| 4-chlorophenyl | Clc1ccc(-c2ccccn2)cc1 | Clc1ccc(-c2cc[c]cn2)cc1 + [H] | 4.934 |
| carboxy | O=C(O)c1ccccn1 | O=C(O)c1cc[c]cn1 + [H] | 4.951 |
| carboxymethyl | O=C(O)Cc1ccccn1 | O=C(O)Cc1cc[c]cn1 + [H] | 4.964 |
| methoxy | COc1ccccn1 | COc1cc[c]cn1 + [H] | 4.970 |
| hydroperoxy | OOc1ccccn1 | OOc1cc[c]cn1 + [H] | 4.999 |

Proton affinity

| substituent | molecule | product | proton affinity (eV) |
| --- | --- | --- | --- |
| cyano | N#Cc1nccc(-c2ccccc2)n1 | N#Cc1nc(-c2ccccc2)cc[nH+]1 | 9.105 |
| bromo | Brc1nccc(-c2ccccc2)n1 | Brc1nc(-c2ccccc2)cc[nH+]1 | 9.469 |
| ethynyl | C#Cc1nccc(-c2ccccc2)n1 | C#Cc1nc(-c2ccccc2)cc[nH+]1 | 9.653 |
| methoxycarbonyl | COC(=O)c1nccc(-c2ccccc2)n1 | COC(=O)c1nc(-c2ccccc2)cc[nH+]1 | 9.829 |
| phenyl | c1ccc(-c2ccnc(-c3ccccc3)n2)cc1 | c1ccc(-c2cc[nH+]c(-c3ccccc3)n2)cc1 | 9.849 |
| methoxy | COc1nccc(-c2ccccc2)n1 | COc1nc(-c2ccccc2)cc[nH+]1 | 9.855 |
| cyclopropyl | c1ccc(-c2ccnc(C3CC3)n2)cc1 | c1ccc(-c2cc[nH+]c(C3CC3)n2)cc1 | 9.909 |
| aminomethyl | NCc1nccc(-c2ccccc2)n1 | NCc1nc(-c2ccccc2)cc[nH+]1 | 10.120 |